# Electron affinities of radicals, computed (gas phase, 298.15 K, from a machine-learned potential, ±2 kJ/mol)

{"radical": "[CH2]C(=O)NCC(=O)C=CO", "anion": "[CH2-]C(=O)NCC(=O)C=CO", "electron_affinity_kj_per_mol": 177.9}
{"radical": "N#CC=CC([NH])O", "anion": "N#CC=CC([NH-])O", "electron_affinity_kj_per_mol": 211.0}
{"radical": "CC(=O)N[CH]C(=O)C=CO", "anion": "CC(=O)N[CH-]C(=O)C=CO", "electron_affinity_kj_per_mol": 211.2}
{"radical": "N#CC=CC(N)[O]", "anion": "N#CC=CC(N)[O-]", "electron_affinity_kj_per_mol": 282.2}
{"radical": "CC(=O)[N]CC(=O)C=CO", "anion": "CC(=O)[N-]CC(=O)C=CO", "electron_affinity_kj_per_mol": 302.1}
{"radical": "CC(=O)NCC(=O)C=C[O]", "anion": "CC(=O)NCC(=O)C=C[O-]", "electron_affinity_kj_per_mol": 321.7}
{"radical": "O=S(=O)([N]c1cccc2ncsc12)c1ccccc1", "anion": "O=S(=O)([N-]c1cccc2ncsc12)c1ccccc1", "electron_affinity_kj_per_mol": 329.6}